# Calculated geometry (gas phase, Å, at the energy minimum)

## CS(=O)(=O)c1nsc(C(N)=O)n1, C4H5N3O3S2

17
CS(=O)(=O)c1nsc(C(N)=O)n1
S 0.126 -0.825 2.167
S 1.291 1.021 -1.339
C -2.454 -1.430 1.273
O 0.584 2.247 -1.531
C -1.117 -0.821 1.000
H -4.232 -1.719 0.338
N -0.767 -0.239 -0.119
C 2.895 1.373 -0.712
H 3.398 0.444 -0.464
N 1.157 -0.031 1.155
C 0.515 0.181 0.032
H 3.402 1.882 -1.529
N -3.307 -1.342 0.238
H 2.808 2.022 0.153
O -2.680 -1.940 2.352
O 1.400 0.071 -2.401
H -3.021 -0.893 -0.613

Rotational constants (GHz): 1.618, 0.443, 0.374

## CS(=O)(=O)c1nsc(N)c1/N=C/C1CCCC1, C10H15N3O2S2

32
CS(=O)(=O)c1nsc(N)c1/N=C/C1CCCC1
H 2.037 3.084 0.825
H -0.486 0.573 3.076
H -0.569 2.490 1.231
C -2.518 0.580 -3.441
C -1.274 -1.155 -1.676
H 3.340 1.495 2.013
N 0.760 -3.729 -0.179
C -0.050 -2.938 -0.957
N 0.209 -1.001 0.431
C 2.488 1.038 1.513
H 2.878 0.370 0.748
H 1.292 -3.179 0.481
H -3.300 -0.159 -3.578
H 1.311 -4.415 -0.667
O -3.034 0.615 -0.893
H -1.479 0.121 0.858
C 0.310 2.124 1.760
S -0.861 -3.435 -2.377
H 1.769 -0.814 2.468
C 1.565 2.105 0.883
N -1.599 -1.981 -2.648
H -1.694 0.418 -4.129
C 0.175 0.656 2.209
S -1.919 0.498 -1.788
C -0.395 -1.631 -0.663
C -0.441 -0.126 1.095
H 1.287 1.816 -0.130
O -0.814 1.402 -1.647
C 1.617 0.262 2.525
H -2.910 1.591 -3.532
H 0.461 2.745 2.644
H 1.845 0.580 3.543

Rotational constants (GHz): 0.540, 0.320, 0.225

## CS(=O)(=O)c1nsc(/N=C(/CC(N)=O)c2ccccc2CN)n1, C13H15N5O3S2

38
CS(=O)(=O)c1nsc(/N=C(/CC(N)=O)c2ccccc2CN)n1
H -3.057 -0.854 0.564
C 1.207 -1.108 2.121
C -2.055 -1.001 0.152
N 0.607 3.046 -0.606
C -0.325 2.554 -1.381
H 2.239 -1.392 1.955
O -1.537 3.588 -3.441
S 1.572 1.776 -0.171
O -2.835 3.184 -1.365
H 0.995 -3.575 0.283
C 1.343 -2.911 -0.499
C -1.453 -0.450 2.538
N -1.872 -2.301 -0.500
H -1.958 5.846 -1.775
C 0.788 -0.700 3.381
N 0.964 -0.679 -1.245
H -2.251 -3.039 0.078
H -2.497 -0.220 2.709
C -0.543 -0.360 3.587
H -2.371 -2.323 -1.379
N 3.446 -2.340 -1.565
C -1.052 -0.847 1.266
C 0.824 -1.515 -0.283
C 0.300 -1.155 1.062
H -0.879 -0.046 4.565
C -1.170 5.185 -1.420
H -0.211 5.463 -1.844
C 0.633 0.651 -1.090
O 3.502 -3.455 0.409
H 1.496 -0.654 4.196
H -1.906 -0.230 -0.603
N -0.364 1.238 -1.706
H 4.442 -2.213 -1.543
H -1.135 5.169 -0.336
H 2.890 -1.736 -2.147
H 0.981 -3.258 -1.466
C 2.870 -2.932 -0.488
S -1.628 3.594 -2.015

Rotational constants (GHz): 0.359, 0.149, 0.134

## CS(=O)(=O)c1nsc(/N=C(\CC(N)=O)c2ccccc2CN)n1, C13H15N5O3S2

38
CS(=O)(=O)c1nsc(/N=C(\CC(N)=O)c2ccccc2CN)n1
H -2.944 -3.519 5.302
O 1.913 -2.665 -1.851
H 3.146 3.135 -4.252
H 2.022 -3.232 0.568
C -1.025 0.054 1.082
C -2.844 -2.559 4.801
S -2.243 0.952 1.914
C 0.974 1.002 -1.846
C 2.732 1.160 -3.515
H 2.087 -0.669 -2.633
H -1.205 2.578 -1.077
O -2.751 -3.746 2.486
O -0.613 -3.289 3.658
N -0.266 0.688 0.140
N -0.926 -1.171 1.558
C 0.759 2.399 -1.932
C -1.848 -1.313 2.542
H -2.271 -1.864 5.407
C 1.174 -2.253 -0.974
N 1.310 -2.567 0.325
H -3.816 -2.153 4.540
H -0.892 -1.689 -0.805
S -1.952 -2.911 3.327
C 1.554 3.129 -2.815
H 0.407 2.807 0.698
H 1.382 4.194 -2.901
C 1.939 0.401 -2.667
H 0.609 -2.298 1.001
N 0.094 3.613 0.172
H -0.547 4.055 -1.745
H -0.138 -1.380 -2.383
H 3.485 0.674 -4.120
N -2.644 -0.331 2.876
C 0.212 0.133 -0.924
C 2.544 2.533 -3.587
H 0.880 4.248 0.105
C -0.295 3.168 -1.165
C -0.002 -1.315 -1.308

Rotational constants (GHz): 0.426, 0.133, 0.106

## CS(=O)(=O)c1nsnc1CCCc1ccon1, C9H11N3O3S2

28
CS(=O)(=O)c1nsnc1CCCc1ccon1
H 0.376 3.142 1.589
C 2.056 0.981 0.269
C 0.801 1.703 -0.093
H 2.839 -0.355 1.750
H -0.210 -0.127 1.622
H 0.723 -1.269 2.572
C 0.696 -1.672 0.500
N 0.167 1.406 -1.200
C -0.978 2.964 -0.116
O -2.092 -0.208 0.460
O -0.968 2.217 -1.226
H 2.296 0.292 -0.541
H -1.524 -0.098 -2.278
O -2.915 -2.472 -0.112
S -2.050 -1.367 -0.383
C 0.107 2.703 0.646
C 0.712 -0.701 1.640
H 2.877 1.696 0.340
H -2.137 -1.742 -2.691
H -3.269 -0.476 -2.117
N -0.086 -2.883 -1.314
H 1.849 0.932 2.418
C -2.256 -0.869 -2.056
S 1.460 -3.301 -1.079
H -1.814 3.632 -0.006
C 1.929 0.223 1.593
C -0.379 -1.987 -0.387
N 1.789 -2.364 0.201

Rotational constants (GHz): 0.538, 0.387, 0.278